Vibrations of O=C(O)OCC[C@H]1CCc2cn[nH]c21, C9H12N2O3, computed (isolated molecules, harmonic)

Harmonic vibrations (cm^-1): 49, 59, 98, 106, 117, 168, 198, 249, 294, 344, 405, 427, 483, 535, 556, 605, 618, 667, 686, 699, 738, 750, 794, 798, 868, 874, 914, 920, 967, 982, 1023, 1027, 1067, 1100, 1102, 1126, 1144, 1181, 1210, 1230, 1232, 1252, 1269, 1299, 1306, 1334, 1341, 1358, 1369, 1399, 1405, 1428, 1457, 1474, 1490, 1508, 1512, 1554, 1609, 1854, 3031, 3035, 3052, 3060, 3081, 3090, 3094, 3109, 3151, 3250, 3644, 3812
Zero-point energy: 562.5 kJ/mol
Entropy at 298.15 K (vibrations below 60 cm^-1 counted as 60): 457.7 J/(mol K)
Rotational constants (GHz): 1.233, 0.482, 0.395